# Bonds broken and formed, calculated (gas phase, 298.15 K, bond dissociation enthalpies in kcal/mol, ±0.6 kcal/mol)

CC(=O)c1cocc1C(N)=O + CCl → C + CC(=O)c1coc(Cl)c1C(N)=O; broken H-C in CC(=O)c1cocc1C(N)=O 122.2, C-Cl in CCl 83.6; formed H-C in C 104.7, C-Cl in CC(=O)c1coc(Cl)c1C(N)=O 100.4; ΔH 205.8 - 205.1 = 0.7 kcal/mol